## Geometry (computed, isolated molecules, Å, at the energy minimum)

### C#C/C=C/C=C\C=C\F, C8H7F

Rotational constants (GHz): 4.251, 0.518, 0.462

16
C8H7F
C 0.3510 -3.8879 -1.9292
C 0.7593 -2.8441 -1.4772
C 1.2673 -1.6245 -0.9544
C 0.4885 -0.6776 -0.3933
C 1.0252 0.5560 0.1312
C 0.3099 1.5465 0.7063
C -1.1239 1.5553 0.9031
C -1.7311 2.5887 1.4848
F -3.0564 2.6058 1.6705
H -0.0167 -4.8020 -2.3240
H 2.3374 -1.4688 -1.0210
H -0.5776 -0.8549 -0.3375
H 2.0976 0.6853 0.0503
H 0.8460 2.4202 1.0569
H -1.7309 0.7211 0.5809
H -1.2453 3.4808 1.8526

### C#C/C=C/C=C/C=C/N, C8H9N

Rotational constants (GHz): 17.104, 0.409, 0.400

18
C8H9N
C -0.8302 -4.7994 -2.1198
C -0.4414 -3.6657 -1.9594
C 0.0282 -2.3342 -1.8028
C -0.2275 -1.5801 -0.7128
C 0.2373 -0.2280 -0.5503
C -0.0320 0.5172 0.5440
C 0.4035 1.8742 0.7387
C 0.1029 2.5778 1.8470
N 0.5529 3.8536 2.1331
H -1.1773 -5.7931 -2.2537
H 0.6179 -1.9226 -2.6132
H -0.8187 -2.0046 0.0907
H 0.8279 0.1981 -1.3550
H -0.6235 0.0720 1.3391
H 0.9985 2.3336 -0.0437
H -0.4872 2.1224 2.6325
H -0.0336 4.4012 2.7367
H 0.9023 4.3778 1.3491

### C#C/C=C/C=C\C=C/N, C8H9N

Rotational constants (GHz): 6.848, 0.508, 0.474

18
C8H9N
C -3.5841 -2.5235 2.1567
C -2.9187 -1.5367 1.9448
C -2.1509 -0.3630 1.7187
C -1.1384 -0.2984 0.8289
C -0.3613 0.8979 0.6210
C 0.6636 1.0292 -0.2549
C 1.1574 0.0193 -1.1584
C 2.2258 0.1804 -1.9668
N 2.9979 1.3213 -2.0964
H -4.1638 -3.3937 2.3381
H -2.4052 0.5115 2.3057
H -0.9003 -1.1849 0.2558
H -0.6293 1.7551 1.2270
H 1.1439 2.0006 -0.2872
H 0.6465 -0.9296 -1.2181
H 2.5071 -0.6201 -2.6366
H 2.9868 1.9609 -1.3214
H 3.9231 1.1739 -2.4569